**Calculated geometry (isolated molecules, Å, at the energy minimum)**

CN[C@@H]1S[C@@H](Cl)[C@]2(/C=C\[C@H](N)O)[C@H](C)S[C@@]12C(C)C, C13H23ClN2OS2:

Rotational constants (GHz): 0.324, 0.268, 0.261

42
CN[C@@H]1S[C@@H](Cl)[C@]2(/C=C\[C@H](N)O)[C@H](C)S[C@@]12C(C)C
C 2.4239 -1.6939 0.4666
H 0.1899 2.8682 -0.7582
S 1.4183 1.2204 0.5311
C -1.9616 1.7061 0.8076
C -0.3082 0.7755 -1.0522
H 1.8560 -1.8775 1.3745
H -0.1083 2.8867 2.3023
H -0.5568 0.7523 2.1610
N -2.4226 0.8708 2.9937
O -0.9410 2.6789 2.7396
H -3.2218 1.4915 3.0319
C -1.5621 1.3968 -0.4308
C -1.6579 -2.9259 1.5876
H -2.2122 1.7612 -1.2175
Cl -1.8280 0.6816 -3.4322
H -1.3964 -3.7844 2.2012
C 0.4698 -0.2510 -0.1739
H -2.3128 -3.2596 0.7750
H -2.2068 -2.2131 2.2006
H 2.0240 -0.5927 -2.7668
C 1.6238 2.2684 -2.1868
H 0.1369 -2.9489 0.6023
H -1.4252 -0.5429 0.9150
H -2.8853 2.2765 0.8631
C -0.7516 -0.0828 -2.2292
H -2.0807 0.7620 3.9398
C 1.5448 -1.2506 -0.7143
N -0.4361 -2.2891 1.1092
C -0.6866 -1.1117 0.3718
C -1.3928 1.4439 2.1761
C 2.5062 -0.8423 -1.8247
H 3.1311 -0.0092 -1.5091
H 0.9880 -2.1152 -1.0867
H 0.0818 -0.4508 -2.8129
S -1.5668 -1.4626 -1.3383
H 2.1648 1.4189 -2.5769
H 1.0131 2.6852 -2.9900
H 2.9587 -2.6058 0.1991
H 3.1654 -0.9242 0.6791
H 3.1650 -1.6898 -2.0175
H 2.3464 3.0279 -1.8901
C 0.7138 1.9515 -1.0198

CN[C@@H]1S[C@H](Cl)[C@@]2(/C=C\[C@H](N)O)[C@@H](C)S[C@]12C(C)C, C13H23ClN2OS2:

Rotational constants (GHz): 0.408, 0.243, 0.221

42
CN[C@@H]1S[C@H](Cl)[C@@]2(/C=C\[C@H](N)O)[C@@H](C)S[C@]12C(C)C
C -2.5618 0.0759 -1.4344
H 3.6879 -2.0231 2.4365
C 3.5472 -1.4941 1.4973
O -3.5347 1.0444 2.3991
H 0.4171 -3.1707 -1.8395
H -0.8998 0.9685 3.5252
H 4.0407 -0.5258 1.5808
C 1.4107 -0.0642 -2.9337
N -2.3805 2.9870 2.9473
C -1.1146 1.0146 2.4617
H -3.0948 3.6209 2.6131
H -3.0364 1.0487 -1.2872
H -2.4722 -0.1687 0.6750
H 0.1649 1.6869 -1.5191
H 2.5681 -1.0375 -0.7545
S 2.0567 1.1872 -0.0392
C 1.0227 -2.4295 -2.3568
S -0.9758 -1.9388 -0.0433
H 0.5779 -0.1109 2.0641
H -1.9475 0.1426 -2.3265
H 2.0631 -2.5530 -2.0526
N 2.1288 -1.2844 1.2685
Cl -0.1083 3.1906 0.2007
H 4.0364 -2.0589 0.6934
H 1.0808 0.9705 -2.9484
C 0.2958 1.5827 -0.4499
C 0.5278 -0.9997 -2.0985
H 1.5966 -2.1400 1.3627
C -0.2757 0.3868 1.6339
H -3.3507 -0.6532 -1.6120
H -2.4139 2.0007 1.0603
C 1.8501 -0.6888 -0.0076
H 2.4497 -0.0744 -2.6100
C 0.4217 -0.8028 -0.5412
H -0.4800 -0.9504 -2.4979
H 1.3864 -0.4222 -3.9635
H 0.9713 -2.6417 -3.4239
C -2.3570 1.7905 2.1291
C -1.8019 -0.2722 -0.1702
H -1.4901 3.4648 2.8918
H -3.6000 0.9856 3.3573
C -0.4063 0.3561 0.1118

CN[C@@H]1S[C@@]1(C#N)C(N)=O, C5H7N3OS:

Rotational constants (GHz): 1.611, 0.910, 0.758

17
CN[C@@H]1S[C@@]1(C#N)C(N)=O
C -0.0563 -0.7223 0.0352
N 2.2308 2.1999 -0.3771
C 0.5002 0.6284 0.2722
H -1.3284 -2.9690 -0.5007
H 3.1330 2.4249 -0.7544
S 0.4806 -0.3744 1.8001
H -2.9451 -2.2870 -0.3239
C 1.8864 0.8968 -0.3045
C -1.9171 -2.2162 0.0195
H 1.5932 2.9382 -0.1441
N -1.3964 -0.8955 -0.3031
N -1.1390 2.6483 0.2263
C -0.4241 1.7379 0.2598
H 0.6378 -1.4040 -0.4377
H -1.9798 -0.1637 0.0811
H -1.8780 -2.4237 1.0937
O 2.6023 -0.0187 -0.6426

CN[C@@H]1S[C@]1(C#N)C(N)=O, C5H7N3OS:

Rotational constants (GHz): 1.575, 0.955, 0.773

17
CN[C@@H]1S[C@]1(C#N)C(N)=O
C 0.5332 -0.7033 -0.5172
H -1.0403 2.4576 2.3772
H -0.3336 -2.1964 -2.4448
H 0.8081 -0.6014 1.6446
C 0.8799 -2.1081 -0.4855
H 0.0963 1.2904 3.0516
C 0.4650 -0.0144 0.8024
N 1.1201 -3.2403 -0.5168
S 1.9420 0.4331 -0.2889
N -0.7294 -1.2765 -2.5054
H -1.3784 -1.0601 -3.2396
H -0.8887 1.3356 0.2647
H 0.6595 2.4719 1.8561
N -0.5398 0.8893 1.1048
C -0.1808 1.8340 2.1495
C -0.4599 -0.3106 -1.6054
O -0.9530 0.7994 -1.6475